Computed conformers of CN(C)[C@]12N[C@H](C(C)(C)C)C[C@]1(/C=N/O)CSO2 (isolated molecules, atoms numbered as in the SMILES, hydrogens last, ±0.4 kJ/mol)

conformer: shape | ΔE (kJ/mol)
- 1: C1-N2-C4-N5 150°; N5-C6-C7-C8 180°; C11-C12-C13-N14 -26°; C13-N14-O15-H39 -180° | 0.00
- 2: C1-N2-C4-N5 -79°; N5-C6-C7-C8 60°; C11-C12-C13-N14 -38°; C13-N14-O15-H39 -179° | 6.73
- 3: C1-N2-C4-N5 70°; N5-C6-C7-C8 -62°; C11-C12-C13-N14 -70°; C13-N14-O15-H39 178° | 12.04